Torsional profiles (calculated, gas phase, the rest relaxed at each angle, atoms numbered as in the SMILES, hydrogens last, ±0.1 kcal/mol)

**C/N=C(/C)C(F)(F)F**

{"n2_c3_c5_f6_angle_degrees": 0, "torsional_energy_kcal_per_mol": 1.7}
{"n2_c3_c5_f6_angle_degrees": 15, "torsional_energy_kcal_per_mol": 1.5}
{"n2_c3_c5_f6_angle_degrees": 30, "torsional_energy_kcal_per_mol": 0.9}
{"n2_c3_c5_f6_angle_degrees": 45, "torsional_energy_kcal_per_mol": 0.2}
{"n2_c3_c5_f6_angle_degrees": 60, "torsional_energy_kcal_per_mol": 0.0}
{"n2_c3_c5_f6_angle_degrees": 75, "torsional_energy_kcal_per_mol": 0.2}
{"n2_c3_c5_f6_angle_degrees": 90, "torsional_energy_kcal_per_mol": 0.9}
{"n2_c3_c5_f6_angle_degrees": 105, "torsional_energy_kcal_per_mol": 1.4}
{"n2_c3_c5_f6_angle_degrees": 120, "torsional_energy_kcal_per_mol": 1.6}
{"n2_c3_c5_f6_angle_degrees": 135, "torsional_energy_kcal_per_mol": 1.5}
{"n2_c3_c5_f6_angle_degrees": 150, "torsional_energy_kcal_per_mol": 0.9}
{"n2_c3_c5_f6_angle_degrees": 165, "torsional_energy_kcal_per_mol": 0.2}
{"n2_c3_c5_f6_angle_degrees": 180, "torsional_energy_kcal_per_mol": 0.0}
{"n2_c3_c5_f6_angle_degrees": 195, "torsional_energy_kcal_per_mol": 0.2}
{"n2_c3_c5_f6_angle_degrees": 210, "torsional_energy_kcal_per_mol": 0.9}
{"n2_c3_c5_f6_angle_degrees": 225, "torsional_energy_kcal_per_mol": 1.5}
{"n2_c3_c5_f6_angle_degrees": 240, "torsional_energy_kcal_per_mol": 1.6}
{"n2_c3_c5_f6_angle_degrees": 255, "torsional_energy_kcal_per_mol": 1.4}
{"n2_c3_c5_f6_angle_degrees": 270, "torsional_energy_kcal_per_mol": 0.9}
{"n2_c3_c5_f6_angle_degrees": 285, "torsional_energy_kcal_per_mol": 0.2}
{"n2_c3_c5_f6_angle_degrees": 300, "torsional_energy_kcal_per_mol": 0.0}
{"n2_c3_c5_f6_angle_degrees": 315, "torsional_energy_kcal_per_mol": 0.2}
{"n2_c3_c5_f6_angle_degrees": 330, "torsional_energy_kcal_per_mol": 0.9}
{"n2_c3_c5_f6_angle_degrees": 345, "torsional_energy_kcal_per_mol": 1.5}

**CC(=S)S(C)(=O)=O**

{"c1_c2_s4_c5_angle_degrees": 0, "torsional_energy_kcal_per_mol": 5.8}
{"c1_c2_s4_c5_angle_degrees": 15, "torsional_energy_kcal_per_mol": 5.6}
{"c1_c2_s4_c5_angle_degrees": 30, "torsional_energy_kcal_per_mol": 5.0}
{"c1_c2_s4_c5_angle_degrees": 45, "torsional_energy_kcal_per_mol": 4.5}
{"c1_c2_s4_c5_angle_degrees": 60, "torsional_energy_kcal_per_mol": 4.2}
{"c1_c2_s4_c5_angle_degrees": 75, "torsional_energy_kcal_per_mol": 3.9}
{"c1_c2_s4_c5_angle_degrees": 90, "torsional_energy_kcal_per_mol": 3.7}
{"c1_c2_s4_c5_angle_degrees": 105, "torsional_energy_kcal_per_mol": 3.4}
{"c1_c2_s4_c5_angle_degrees": 120, "torsional_energy_kcal_per_mol": 2.8}
{"c1_c2_s4_c5_angle_degrees": 135, "torsional_energy_kcal_per_mol": 1.9}
{"c1_c2_s4_c5_angle_degrees": 150, "torsional_energy_kcal_per_mol": 1.0}
{"c1_c2_s4_c5_angle_degrees": 165, "torsional_energy_kcal_per_mol": 0.3}
{"c1_c2_s4_c5_angle_degrees": 180, "torsional_energy_kcal_per_mol": 0.0}
{"c1_c2_s4_c5_angle_degrees": 195, "torsional_energy_kcal_per_mol": 0.3}
{"c1_c2_s4_c5_angle_degrees": 210, "torsional_energy_kcal_per_mol": 1.0}
{"c1_c2_s4_c5_angle_degrees": 225, "torsional_energy_kcal_per_mol": 1.9}
{"c1_c2_s4_c5_angle_degrees": 240, "torsional_energy_kcal_per_mol": 2.8}
{"c1_c2_s4_c5_angle_degrees": 255, "torsional_energy_kcal_per_mol": 3.4}
{"c1_c2_s4_c5_angle_degrees": 270, "torsional_energy_kcal_per_mol": 3.7}
{"c1_c2_s4_c5_angle_degrees": 285, "torsional_energy_kcal_per_mol": 3.9}
{"c1_c2_s4_c5_angle_degrees": 300, "torsional_energy_kcal_per_mol": 4.2}
{"c1_c2_s4_c5_angle_degrees": 315, "torsional_energy_kcal_per_mol": 4.5}
{"c1_c2_s4_c5_angle_degrees": 330, "torsional_energy_kcal_per_mol": 5.0}
{"c1_c2_s4_c5_angle_degrees": 345, "torsional_energy_kcal_per_mol": 5.6}

**CC#C[C@@H]1C=C(C(C)C)C1**

{"c5_c6_c7_c8_angle_degrees": 0, "torsional_energy_kcal_per_mol": 0.0}
{"c5_c6_c7_c8_angle_degrees": 15, "torsional_energy_kcal_per_mol": 0.3}
{"c5_c6_c7_c8_angle_degrees": 30, "torsional_energy_kcal_per_mol": 1.0}
{"c5_c6_c7_c8_angle_degrees": 45, "torsional_energy_kcal_per_mol": 1.8}
{"c5_c6_c7_c8_angle_degrees": 60, "torsional_energy_kcal_per_mol": 2.1}
{"c5_c6_c7_c8_angle_degrees": 75, "torsional_energy_kcal_per_mol": 1.7}
{"c5_c6_c7_c8_angle_degrees": 90, "torsional_energy_kcal_per_mol": 1.0}
{"c5_c6_c7_c8_angle_degrees": 105, "torsional_energy_kcal_per_mol": 0.5}
{"c5_c6_c7_c8_angle_degrees": 120, "torsional_energy_kcal_per_mol": 0.4}
{"c5_c6_c7_c8_angle_degrees": 135, "torsional_energy_kcal_per_mol": 0.6}
{"c5_c6_c7_c8_angle_degrees": 150, "torsional_energy_kcal_per_mol": 1.1}
{"c5_c6_c7_c8_angle_degrees": 165, "torsional_energy_kcal_per_mol": 1.8}
{"c5_c6_c7_c8_angle_degrees": 180, "torsional_energy_kcal_per_mol": 2.1}
{"c5_c6_c7_c8_angle_degrees": 195, "torsional_energy_kcal_per_mol": 1.5}
{"c5_c6_c7_c8_angle_degrees": 210, "torsional_energy_kcal_per_mol": 0.7}
{"c5_c6_c7_c8_angle_degrees": 225, "torsional_energy_kcal_per_mol": 0.1}
{"c5_c6_c7_c8_angle_degrees": 240, "torsional_energy_kcal_per_mol": 0.0}
{"c5_c6_c7_c8_angle_degrees": 255, "torsional_energy_kcal_per_mol": 0.3}
{"c5_c6_c7_c8_angle_degrees": 270, "torsional_energy_kcal_per_mol": 1.0}
{"c5_c6_c7_c8_angle_degrees": 285, "torsional_energy_kcal_per_mol": 1.8}
{"c5_c6_c7_c8_angle_degrees": 300, "torsional_energy_kcal_per_mol": 2.1}
{"c5_c6_c7_c8_angle_degrees": 315, "torsional_energy_kcal_per_mol": 1.6}
{"c5_c6_c7_c8_angle_degrees": 330, "torsional_energy_kcal_per_mol": 0.8}
{"c5_c6_c7_c8_angle_degrees": 345, "torsional_energy_kcal_per_mol": 0.2}

**COC(=N)CBr**

{"o2_c3_c5_br6_angle_degrees": 0, "torsional_energy_kcal_per_mol": 3.9}
{"o2_c3_c5_br6_angle_degrees": 15, "torsional_energy_kcal_per_mol": 3.6}
{"o2_c3_c5_br6_angle_degrees": 30, "torsional_energy_kcal_per_mol": 3.0}
{"o2_c3_c5_br6_angle_degrees": 45, "torsional_energy_kcal_per_mol": 2.2}
{"o2_c3_c5_br6_angle_degrees": 60, "torsional_energy_kcal_per_mol": 1.6}
{"o2_c3_c5_br6_angle_degrees": 75, "torsional_energy_kcal_per_mol": 1.3}
{"o2_c3_c5_br6_angle_degrees": 90, "torsional_energy_kcal_per_mol": 1.5}
{"o2_c3_c5_br6_angle_degrees": 105, "torsional_energy_kcal_per_mol": 1.8}
{"o2_c3_c5_br6_angle_degrees": 120, "torsional_energy_kcal_per_mol": 1.8}
{"o2_c3_c5_br6_angle_degrees": 135, "torsional_energy_kcal_per_mol": 1.4}
{"o2_c3_c5_br6_angle_degrees": 150, "torsional_energy_kcal_per_mol": 0.8}
{"o2_c3_c5_br6_angle_degrees": 165, "torsional_energy_kcal_per_mol": 0.2}
{"o2_c3_c5_br6_angle_degrees": 180, "torsional_energy_kcal_per_mol": 0.0}
{"o2_c3_c5_br6_angle_degrees": 195, "torsional_energy_kcal_per_mol": 0.2}
{"o2_c3_c5_br6_angle_degrees": 210, "torsional_energy_kcal_per_mol": 0.8}
{"o2_c3_c5_br6_angle_degrees": 225, "torsional_energy_kcal_per_mol": 1.4}
{"o2_c3_c5_br6_angle_degrees": 240, "torsional_energy_kcal_per_mol": 1.8}
{"o2_c3_c5_br6_angle_degrees": 255, "torsional_energy_kcal_per_mol": 1.8}
{"o2_c3_c5_br6_angle_degrees": 270, "torsional_energy_kcal_per_mol": 1.5}
{"o2_c3_c5_br6_angle_degrees": 285, "torsional_energy_kcal_per_mol": 1.3}
{"o2_c3_c5_br6_angle_degrees": 300, "torsional_energy_kcal_per_mol": 1.6}
{"o2_c3_c5_br6_angle_degrees": 315, "torsional_energy_kcal_per_mol": 2.2}
{"o2_c3_c5_br6_angle_degrees": 330, "torsional_energy_kcal_per_mol": 3.0}
{"o2_c3_c5_br6_angle_degrees": 345, "torsional_energy_kcal_per_mol": 3.6}